**Computed vibrations of NC(=O)/C(=C/CF)C1CC1, C7H10FNO (gas phase, harmonic)**

Vibrational wavenumbers, cm⁻¹: 22, 58, 112, 124, 189, 227, 249, 313, 348, 373, 443, 473, 572, 594, 634, 714, 774, 816, 834, 910, 926, 943, 1010, 1027, 1062, 1066, 1100, 1106, 1126, 1141, 1184, 1213, 1227, 1275, 1329, 1369, 1404, 1436, 1474, 1515, 1526, 1617, 1699, 1761, 3072, 3139, 3142, 3143, 3151, 3183, 3229, 3246, 3605, 3743
Zero-point energy: 102.9 kcal/mol
Entropy at 298.15 K (vibrations below 60 cm^-1 counted as 60): 420.3 J/(mol K)
Rotational constants (GHz): 1.686, 1.022, 0.685